Enthalpies of isomers of C5H7ClOSi, computed (isolated molecules, 298.15 K, ±0.4 kcal/mol):

| isomer | enthalpy above the lowest of these (kcal/mol) |
| --- | --- |
| [SiH3]c1ccc(CCl)o1 | 3.8 |
| ClC[SiH2]c1ccco1 | 0.0 |